Reaction energies, calculated (isolated molecules, 298.15 K, ±0.6 to 1.2 kcal/mol)

reaction	ΔH (kcal/mol)
Oc1cnc(Cc2ccccc2)nc1 + chlorine (ClCl) = Oc1cnc(Cc2ccccc2Cl)nc1 + hydrogen chloride (Cl)	-29.5
Oc1cnc(Cc2ccccc2)nc1 + methane (C) = toluene (Cc1ccccc1) + Cc1ncc(O)cn1	2.5
ON=Cc1ccc(Cl)cc1 + nitric acid (O[N+](=O)[O-]) = O=[N+]([O-])c1cc(Cl)ccc1C=NO + water (O)	-24.4
ON=Cc1ccc(Cl)cc1 + nitric acid (O[N+](=O)[O-]) = O=[N+]([O-])c1cc(C=NO)ccc1Cl + water (O)	-22.8
COC(=O)C=C(C)C(F)F + hydrogen chloride (Cl) = COC(=O)CC(C)(Cl)C(F)F	-14.1
COC(=O)C=C(C)C(F)F + hydrogen chloride (Cl) = COC(=O)C(Cl)C(C)C(F)F	-11.2
C=CC(C=O)c1ccc([N+](=O)[O-])cc1 + hydrogen ([H][H]) = C=CC(CO)c1ccc([N+](=O)[O-])cc1	-18.7
C=CC(C=O)c1ccc([N+](=O)[O-])cc1 + 1,3-butadiene (C=CC=C) = O=CC(c1ccc([N+](=O)[O-])cc1)C1CC=CCC1	-41.0
CC(=O)CC(CO)CC=O + hydroxylamine (NO) = CC(=O)CC(CO)CC=NO + water (O)	-12.8
CC(=O)CC(CO)CC=O + hydrogen ([H][H]) = CC(O)CC(CO)CC=O	-13.3
C=Cc1cnccc1OC + nitric acid (O[N+](=O)[O-]) = C=Cc1cncc([N+](=O)[O-])c1OC + water (O)	-21.4
C=Cc1cnccc1OC + hydrogen chloride (Cl) = COc1ccncc1CCCl	-14.1
CC(=O)NC1CC(=O)N(N)C1 + chlorine (ClCl) = NN1CC(NC(=O)CCl)CC1=O + hydrogen chloride (Cl)	-26.8
CC(=O)NC1CC(=O)N(N)C1 + chlorine (ClCl) = CC(=O)NC1CC(=O)N(N)C1Cl + hydrogen chloride (Cl)	-33.3
N#CC(CCN)CCO + chlorine (ClCl) = N#CC(CCO)CC(N)Cl + hydrogen chloride (Cl)	-35.8
N#CC(CCN)CCO + methane (C) = CCCN + N#CCCCO	4.4
N#Cn1cnnc1B(O)OC(=Cc1onnc1Cl)C(O)=CC(F)F + hydrogen bromide (Br) = N#Cn1cnnc1B(O)OC(C(O)=CC(F)F)C(Br)c1onnc1Cl	-5.0
N#Cn1cnnc1B(O)OC(=Cc1onnc1Cl)C(O)=CC(F)F + water (O) = N#Cn1cnnc1B(O)OC(=Cc1onnc1Cl)C(O)C(O)C(F)F	-7.9
CC(=O)NC1CCC(OC(C)=O)C1 + chlorine (ClCl) = CC(=O)OC1CCC(NC(=O)CCl)C1 + hydrogen chloride (Cl)	-28.8
CC(=O)NC1CCC(OC(C)=O)C1 + water (O) = acetic acid (CC(=O)O) + CC(=O)OC1CCC(N)C1	5.1
C#CCC(=O)N(C)CCl + hydrogen ([H][H]) = C=CCC(=O)N(C)CCl	-41.2
C#CCC(=O)N(C)CCl + chlorine (ClCl) = C#CCC(=O)N(C)C(Cl)Cl + hydrogen chloride (Cl)	-25.0
C=Cc1cccc(C(=O)CN(C)C)c1 + 1,3-butadiene (C=CC=C) = CN(C)CC(=O)c1cccc(C2CC=CCC2)c1	-37.7
C=Cc1cccc(C(=O)CN(C)C)c1 + nitric acid (O[N+](=O)[O-]) = C=Cc1ccc([N+](=O)[O-])c(C(=O)CN(C)C)c1 + water (O)	-28.0